Conformers of CS[C@@H]1CCC[C@@H]1C(F)F (calculated, gas phase, atoms numbered as in the SMILES, hydrogens last, ±0.1 kcal/mol):

conformer	shape	energy above the lowest (kcal/mol)
1	C1-S2-C3-C4 -78°; C6-C7-C8-F9 62°	0.00
2	C1-S2-C3-C4 -64°; C6-C7-C8-F9 69°	1.21
3	C1-S2-C3-C4 39°; C6-C7-C8-F9 65°	1.26
4	C1-S2-C3-C4 -174°; C6-C7-C8-F9 159°	1.54
5	C1-S2-C3-C4 36°; C6-C7-C8-F9 178°	1.97